Distorted molecules, calculated positions (Å), displacements from the relaxed shape (Å), forces (eV/Å, ±0.009) and work on the way back, half of force times distance (eV). Atoms in the order of the SMILES, hydrogens last

## CS(=O)(=O)[C@H]1CC[C@@H](C2CCC2)C1=O

atom,x (Å),y (Å),z (Å),dx (Å),dy (Å),dz (Å),Fx (eV/Å),Fy (eV/Å),Fz (eV/Å),work (eV)
C1,1.779,-0.712,3.236,-0.004,0.033,-0.029,0.829,-2.955,2.875,0.092
S2,0.474,0.234,2.911,0.073,-0.037,0.044,-4.391,6.259,-4.944,0.385
O3,-0.355,0.572,4.046,-0.033,0.021,-0.026,1.208,-0.594,0.227,0.029
O4,0.873,1.432,2.003,0.019,0.075,-0.038,-0.366,-3.724,2.880,0.198
C5,-0.619,-0.746,1.815,0.008,0.038,-0.030,-0.332,-2.082,1.566,0.064
C6,-2.026,-0.141,1.468,-0.099,-0.085,-0.023,7.334,8.295,1.852,0.737
C7,-1.600,0.685,0.124,0.017,0.013,-0.051,-0.940,-3.850,2.269,0.091
C8,-0.687,-0.267,-0.569,-0.001,0.002,0.020,0.678,-0.085,-2.586,0.026
C9,0.279,0.424,-1.603,0.048,0.027,-0.014,-3.186,-1.438,-0.266,0.094
C10,-0.477,1.044,-2.885,-0.069,-0.033,-0.063,7.618,5.143,2.867,0.438
C11,0.843,0.592,-3.618,0.037,-0.008,0.031,-5.045,-1.473,-3.749,0.146
C12,1.017,-0.430,-2.631,-0.047,0.037,-0.069,3.428,-2.789,3.427,0.250
C13,0.081,-0.970,0.472,0.015,0.049,-0.025,0.634,-1.376,1.345,0.046
O14,1.068,-1.684,0.363,0.017,0.018,0.015,-0.653,0.748,-0.272,0.001
H15,1.460,-1.578,3.919,0.014,-0.008,0.033,0.372,1.359,-0.817,0.016
H16,2.423,-0.053,3.770,-0.040,0.049,-0.051,0.798,0.332,0.470,0.020
H17,2.242,-1.144,2.399,0.002,-0.044,0.053,0.425,-0.149,-1.374,0.033
H18,-0.693,-1.718,2.432,0.063,-0.005,0.034,0.038,1.141,-1.176,0.022
H19,-2.316,0.613,2.307,-0.059,0.005,0.020,0.335,-1.351,-1.442,0.028
H20,-2.702,-0.789,1.372,0.005,0.015,0.034,-5.184,-5.295,-1.062,0.071
H21,-2.442,0.915,-0.406,0.078,0.007,-0.021,-2.130,0.616,-1.610,0.064
H22,-1.108,1.530,0.377,-0.016,-0.073,-0.010,1.515,2.649,1.073,0.114
H23,-1.328,-1.051,-1.075,-0.044,-0.019,0.033,0.779,0.562,0.237,0.019
H24,0.891,1.095,-1.050,0.011,-0.009,0.016,0.564,0.755,0.116,-0.001
H25,-0.588,2.156,-2.824,0.029,0.013,-0.054,-0.409,-0.975,-0.201,0.007
H26,-1.276,0.562,-3.074,0.039,0.013,0.046,-5.507,-3.373,-1.623,0.167
H27,0.642,0.266,-4.664,0.016,0.004,0.002,0.428,0.151,0.512,-0.004
H28,1.535,1.311,-3.638,-0.059,-0.041,0.021,2.632,2.759,0.207,0.132
H29,2.103,-0.650,-2.321,0.014,0.048,-0.033,-1.433,0.064,-0.524,0.000
H30,0.545,-1.420,-2.768,0.003,-0.023,0.023,-0.042,0.675,-0.277,0.011

Sum of the work: 3.294 eV. Energy above the relaxed shape: 3.166 eV

## C[Si](C)(C)[SiH2]OCC(F)F

atom,x (Å),y (Å),z (Å),dx (Å),dy (Å),dz (Å),Fx (eV/Å),Fy (eV/Å),Fz (eV/Å),work (eV)
C1,0.307,1.901,-0.246,-0.027,-0.004,0.010,1.326,0.268,-0.059,0.019
Si2,-0.349,0.426,-1.166,0.043,0.009,-0.030,-1.714,-0.432,1.362,0.059
C3,-0.194,0.628,-2.976,0.006,-0.010,0.012,-1.237,0.801,-1.134,0.015
C4,-2.261,0.271,-0.680,-0.057,0.018,0.024,2.656,-0.979,-1.061,0.097
Si5,0.763,-1.554,-0.567,0.007,-0.006,0.009,-0.230,-0.374,0.202,-0.001
O6,0.751,-1.909,1.073,-0.012,0.001,0.029,-0.012,0.185,-0.880,0.013
C7,1.322,-1.019,1.983,-0.004,0.019,-0.008,0.761,-0.761,1.376,0.014
C8,0.296,-0.739,3.058,0.006,-0.004,0.015,0.279,0.132,-0.498,0.003
F9,0.843,0.015,4.027,-0.014,0.002,0.003,0.318,0.330,0.403,0.001
F10,-0.710,-0.017,2.518,0.006,-0.019,0.014,-0.491,0.138,-0.075,0.003
H11,-0.168,2.808,-0.607,-0.028,-0.010,0.017,-0.145,0.150,-0.058,-0.001
H12,1.408,2.037,-0.414,0.001,0.041,0.016,-0.846,-0.118,0.142,0.002
H13,0.145,1.842,0.830,-0.016,-0.009,0.011,-0.063,-0.080,-0.066,-0.001
H14,0.811,0.773,-3.308,-0.035,0.021,-0.035,0.751,-0.019,-0.209,0.010
H15,-0.633,-0.211,-3.527,-0.024,0.000,0.011,0.172,-0.005,0.130,0.001
H16,-0.767,1.528,-3.328,-0.034,-0.006,-0.013,0.436,-0.646,0.418,0.008
H17,-2.336,0.064,0.357,0.003,-0.025,-0.008,-0.220,0.154,1.029,0.006
H18,-2.733,1.156,-0.998,0.009,-0.007,-0.020,-0.808,1.051,-0.134,0.006
H19,-2.649,-0.584,-1.209,0.015,-0.003,0.028,-0.349,-0.225,-0.294,0.006
H20,2.172,-1.456,-1.015,0.007,-0.002,0.031,0.092,-0.051,-0.008,0.000
H21,0.145,-2.763,-1.209,0.001,-0.029,0.000,0.177,0.358,0.185,0.005
H22,1.683,-0.071,1.575,0.031,0.015,0.016,-0.155,0.000,-0.173,0.004
H23,2.181,-1.512,2.510,-0.002,-0.003,0.036,-0.529,0.391,-0.543,0.010
H24,-0.110,-1.631,3.515,0.038,-0.003,0.031,-0.168,-0.266,-0.055,0.004

Sum of the work: 0.284 eV. Energy above the relaxed shape: 0.293 eV